Deprotonation enthalpies of CSc1cccc2cc(C(N)=O)[nH]c12 (calculated, isolated molecules, 298.15 K, machine-learned potential, ±2 kJ/mol):

{"ion_formed": "CSc1cccc2cc(C(N)=O)[n-]c12", "atom": "N", "deprotonation_enthalpy_kj_per_mol": 1404}
{"ion_formed": "CSc1cccc2cc(C([NH-])=O)[nH]c12", "atom": "N", "deprotonation_enthalpy_kj_per_mol": 1452}